## Bonds broken and formed (computed, gas phase, 298.15 K, bond dissociation enthalpies in kcal/mol, machine-learned potential, ±0.5 kcal/mol)

NCC=NCC(F)(F)F + N (ammonia) -> NCN + C=NCC(F)(F)F: ΔH 12.2 kcal/mol
  broken: C-C in NCC=NCC(F)(F)F 84.9, N-H in N (ammonia) 107.2
  formed: C-N in NCN 81.9, C-H in C=NCC(F)(F)F 98.0